Distorted molecules: calculated positions (bohr) and forces (hartree/bohr, ±0.00018); atoms in the order of the SMILES, hydrogens last

CC(C)(C)C/C(=N\O)C(N)=O

Energy above the relaxed shape: 0.2217 hartree

atom x y z Fx Fy Fz
C1 -3.219 1.580 0.209 0.0735 -0.1531 0.3405
C2 -1.905 -0.943 -0.433 -0.1037 0.0019 0.1296
C3 -3.769 -2.440 -1.824 -0.0085 -0.0353 -0.0392
C4 -1.337 -2.313 2.268 0.1596 -0.0278 -0.1662
C5 0.113 -0.337 -1.839 0.2163 -0.0299 -0.0423
C6 2.522 1.185 -0.567 -0.0938 -0.0440 -0.0261
N7 2.513 3.554 -0.762 0.1379 -0.0276 0.0911
O8 1.024 4.796 -2.065 -0.0972 0.0345 -0.0718
C9 4.432 -0.308 0.878 -0.0201 -0.0767 -0.0481
N10 5.786 0.989 2.426 0.0533 0.0709 0.0411
O11 4.709 -2.671 0.562 -0.0123 0.0593 0.0034
H12 -3.742 2.503 -1.031 -0.0981 0.1630 -0.2201
H13 -2.130 2.811 1.806 -0.0066 -0.0229 -0.0497
H14 -4.767 1.099 1.908 0.0194 0.0095 -0.0580
H15 -2.927 -4.193 -2.582 -0.0006 0.0034 0.0063
H16 -4.443 -1.484 -3.502 -0.0008 0.0084 -0.0056
H17 -5.442 -2.973 -0.822 -0.0073 -0.0008 0.0142
H18 -0.029 -4.387 1.545 -0.0454 0.0568 0.0240
H19 0.212 -1.354 3.059 0.0070 0.0161 0.0267
H20 -2.790 -2.792 3.183 -0.1135 -0.0314 0.0769
H21 -0.098 0.650 -3.483 -0.0234 0.0293 -0.0436
H22 1.309 -2.062 -2.528 -0.0271 0.0174 0.0107
H23 1.488 6.517 -1.909 0.0045 0.0117 0.0016
H24 5.781 2.936 2.248 -0.0101 -0.0201 -0.0003
H25 7.544 0.403 2.841 -0.0029 -0.0127 0.0045

COCCOCCC(=O)O

Energy above the relaxed shape: 0.0185 hartree

atom x y z Fx Fy Fz
C1 4.618 1.395 2.309 0.0019 0.0337 0.0365
O2 2.048 0.970 2.993 0.0146 0.0325 -0.0037
C3 1.400 -1.539 2.825 0.0377 -0.0232 0.0030
C4 -1.325 -1.889 2.913 -0.0372 -0.0092 0.0229
O5 -2.557 -1.531 0.608 -0.0051 -0.0171 -0.0176
C6 -2.802 0.956 -0.231 -0.0033 0.0363 0.0374
C7 -3.099 1.015 -3.003 -0.0502 -0.0117 -0.0160
C8 -0.831 0.247 -4.360 0.0586 -0.0204 -0.0134
O9 1.358 0.417 -3.538 -0.0496 -0.0040 -0.0238
O10 -1.343 -0.780 -6.739 -0.0200 0.0237 0.0452
H11 5.913 0.386 3.614 -0.0064 -0.0006 -0.0083
H12 5.041 3.490 2.613 -0.0097 -0.0287 -0.0064
H13 4.966 0.917 0.389 0.0025 -0.0068 -0.0173
H14 2.205 -2.356 1.123 -0.0029 -0.0031 -0.0096
H15 2.340 -2.574 4.361 -0.0043 -0.0021 0.0046
H16 -1.824 -3.820 3.599 0.0059 0.0118 -0.0108
H17 -2.145 -0.613 4.332 0.0025 0.0013 0.0004
H18 -1.132 2.082 0.308 -0.0064 -0.0047 -0.0010
H19 -4.502 1.871 0.721 0.0170 -0.0094 -0.0116
H20 -3.634 2.889 -3.719 0.0015 -0.0019 0.0057
H21 -4.745 -0.260 -3.518 0.0211 0.0131 0.0009
H22 0.266 -1.181 -7.335 0.0319 -0.0095 -0.0172